# Calculated geometry (isolated molecules, Å, at the energy minimum)

15
C5H7FN2
H -1.717 -2.152 0.582
H -0.734 -2.443 -1.526
N -0.814 -1.484 -1.232
H 0.958 2.533 0.531
H 0.834 -0.995 -2.496
H -0.142 2.034 1.860
C -1.142 -1.355 0.139
N -0.066 0.785 0.241
F 1.652 1.142 1.797
C -0.792 -0.278 0.840
H 1.495 0.996 -1.199
H -1.056 -0.160 1.878
C 0.303 -0.699 -1.606
C 0.660 0.380 -0.911
C 0.561 1.697 1.102
SMILES: FCN1C=CNC=C1

48
C17H25N3OS2
C -5.232 -1.745 -2.402
H 0.353 3.664 2.672
H 2.534 3.040 0.686
H -1.554 -1.260 0.242
H -3.722 0.676 -5.337
H 4.002 0.421 1.232
O -2.341 -0.280 -4.119
C 0.478 -1.159 1.655
S 2.293 -1.460 3.822
C -4.502 -1.172 -3.442
C 0.446 -0.825 0.145
C -2.632 -1.065 -1.929
N -3.338 -1.617 -0.953
C 1.232 1.331 1.028
H 0.831 3.364 0.390
H 2.084 3.960 2.827
C 1.339 3.236 2.508
N 4.280 0.439 3.296
H -4.963 -1.005 -4.404
H 2.310 0.167 -0.458
H -2.082 0.433 -5.977
C -2.882 -0.018 -5.401
N -0.940 -0.611 -0.237
H 3.852 1.995 2.013
H 0.298 -2.225 1.797
H -0.949 0.208 -2.173
H 0.877 -1.680 -0.400
H -6.265 -2.025 -2.547
H -0.319 -0.618 2.170
C 3.597 0.941 2.106
H 0.848 0.928 -1.066
C 1.524 2.819 1.030
H 4.451 -1.561 2.787
H -3.207 -0.939 -5.886
H -0.567 -1.500 -2.133
C 1.833 -0.774 2.214
C 4.051 -0.950 3.598
H 4.563 -1.211 4.521
C -3.180 -0.831 -3.204
C 1.284 0.438 -0.195
H 2.571 -1.205 1.525
H 3.983 1.005 4.082
C -4.616 -1.950 -1.184
C 2.070 0.741 2.169
C -1.190 -0.723 -1.659
S 1.458 1.732 3.580
H -5.150 -2.394 -0.356
H 0.194 1.262 1.367
SMILES: COc1cccnc1CN[C@H]1C[C@@H]2CCS[C@]23CNCS[C@H]3C1

50
C20H26N2S2
C 0.258 0.026 0.324
C 1.905 -1.362 2.654
H 0.278 3.866 -3.432
C 0.341 -3.532 0.210
H 1.163 -1.318 5.970
C -0.299 4.355 -2.643
C -0.981 -3.655 0.640
C 1.196 -1.667 4.948
H 0.213 -4.282 3.024
H -1.793 2.394 -3.609
H 1.143 1.316 1.787
N 1.380 -3.035 0.982
H 2.095 -2.556 0.452
C 0.589 -2.868 4.592
C 1.863 -0.931 3.980
N -1.678 -4.517 -1.506
H 0.385 4.947 -2.039
S 2.773 -0.401 1.446
C 1.456 0.751 0.907
H 1.691 3.384 -1.331
H 0.089 -3.465 5.341
C -1.058 3.318 -1.818
H -1.285 -3.358 1.632
C -0.408 -4.384 -1.907
H -4.156 3.192 -3.435
H -2.571 1.816 -2.153
H -0.199 -4.678 -2.928
H 0.553 -0.556 -0.553
H 2.976 2.151 0.318
C 2.092 1.683 -0.117
C -3.364 3.672 -2.863
H -0.189 -0.653 1.048
C 1.140 2.768 -0.619
H -2.957 -4.239 0.075
C 0.618 -3.911 -1.109
C 1.284 -2.574 2.295
H 0.840 3.414 0.210
C -2.199 2.715 -2.645
H -3.786 3.984 -1.907
H 1.625 -3.839 -1.498
H 2.360 -0.005 4.237
H 2.434 1.082 -0.966
H -1.493 3.818 -0.945
C -0.114 2.224 -1.295
C -1.928 -4.147 -0.250
C 0.643 -3.326 3.284
H 0.180 1.585 -2.137
H -3.066 4.568 -3.405
S -1.049 1.186 -0.126
H -0.992 5.046 -3.120
SMILES: CC[C@H](C)[C@H]1CC[C@H](Sc2ccccc2Nc2ccncc2)CS1

50
C20H26N2S2
H 2.181 3.021 -0.909
H 3.743 -2.855 -0.365
C 0.352 0.604 0.759
C -2.343 -1.395 -1.483
C -2.630 -0.633 -0.344
C 0.763 2.005 0.347
N -2.378 -3.446 -0.224
C 3.623 -0.829 -2.026
H 3.469 0.142 -2.496
C -2.788 -1.324 0.858
C -3.859 1.561 1.502
C -2.229 -2.768 -1.369
C -2.817 1.658 0.576
C 1.957 -3.471 -1.413
H 1.030 2.577 1.238
H -2.005 -3.362 -2.247
H 3.478 1.848 0.859
C 2.695 -2.550 -0.451
H 0.034 0.026 -0.110
H -1.371 4.501 1.739
C -3.088 3.555 2.623
N -2.701 0.747 -0.479
H 3.859 -0.523 0.809
C -3.982 2.492 2.523
C -2.650 -2.707 0.853
H 4.654 -0.872 -1.670
C 2.651 -1.080 -0.874
H 3.995 1.402 -0.756
S -0.594 2.906 -0.496
C 3.173 1.318 -0.045
C -1.911 2.731 0.675
H -4.793 2.399 3.231
H 2.038 -4.511 -1.103
H -3.193 4.287 3.410
H -4.583 0.766 1.400
C -2.067 3.675 1.690
H -2.212 -0.913 -2.444
H -2.984 -0.811 1.786
H -2.120 1.103 -1.225
H 2.347 -3.398 -2.428
H -2.757 -3.250 1.784
H -0.478 0.628 1.465
H 2.252 -2.651 0.540
S 1.685 -0.258 1.620
C 2.954 -0.153 0.317
H 3.507 -1.588 -2.798
C 1.935 1.995 -0.630
H 0.896 -3.217 -1.441
H 1.637 -0.868 -1.230
H 1.623 1.484 -1.546
SMILES: CC[C@H](C)[C@H]1CC[C@@H](Sc2ccccc2Nc2ccncc2)CS1